# Conformers of O=C(C[N+](=O)[O-])O/N=C/C(F)F (calculated, gas phase, atoms numbered as in the SMILES, hydrogens last, ±0.1 kcal/mol)

conformer: shape | ΔE (kcal/mol)
1: O1-C2-C3-N4 -121°; C2-C3-N4-O5 26°; O1-C2-O7-N8 -178°; C2-O7-N8-C9 -177°; N8-C9-C10-F11 -125° | 0.00
2: O1-C2-C3-N4 165°; C2-C3-N4-O5 -81°; O1-C2-O7-N8 -1°; C2-O7-N8-C9 180°; N8-C9-C10-F11 -121° | 0.36
3: O1-C2-C3-N4 151°; C2-C3-N4-O5 -68°; O1-C2-O7-N8 -4°; C2-O7-N8-C9 178°; N8-C9-C10-F11 -125° | 0.44
4: O1-C2-C3-N4 0°; C2-C3-N4-O5 90°; O1-C2-O7-N8 -180°; C2-O7-N8-C9 -180°; N8-C9-C10-F11 -121° | 0.52
5: O1-C2-C3-N4 7°; C2-C3-N4-O5 -92°; O1-C2-O7-N8 3°; C2-O7-N8-C9 -175°; N8-C9-C10-F11 -121° | 0.52